**Enthalpies of isomers of C16H22OSi (computed, isolated molecules, 298.15 K, machine-learned potential, ±0.012 eV)**

isomer: ΔH relative to the lowest isomer listed (eV)
COc1ccc(/C=C/C=C\C=C/[Si](C)(C)C)cc1: 0.147
COc1ccc(/C=C/C=C\C=C\[Si](C)(C)C)cc1: 0.061
COc1ccc(/C=C/C=C/C=C\[Si](C)(C)C)cc1: 0.071
COc1ccc(/C=C/C=C/C=C/[Si](C)(C)C)cc1: 0.000